Computed bond dissociation enthalpies of CC(=O)Oc1coc([N+](=O)[O-])n1 (isolated molecules, 298.15 K, ±2 kJ/mol)

{"bond": "C-H", "radicals_formed": "CC(=O)Oc1[c]oc([N+](=O)[O-])n1 + [H] (hydrogen atom)", "bond_dissociation_enthalpy_kj_per_mol": 516.1}
{"bond": "C-O", "radicals_formed": "CC([O])=O + O=[N+]([O-])c1n[c]co1", "bond_dissociation_enthalpy_kj_per_mol": 448.0}
{"bond": "C-C", "radicals_formed": "[CH3] (methyl radical) + O=[C]Oc1coc([N+](=O)[O-])n1", "bond_dissociation_enthalpy_kj_per_mol": 412.6}
{"bond": "C-H", "radicals_formed": "[CH2]C(=O)Oc1coc([N+](=O)[O-])n1 + [H] (hydrogen atom)", "bond_dissociation_enthalpy_kj_per_mol": 411.4}
{"bond": "C-O", "radicals_formed": "C[C]=O (acetyl radical) + [O]c1coc([N+](=O)[O-])n1", "bond_dissociation_enthalpy_kj_per_mol": 314.8}
{"bond": "C-N", "radicals_formed": "CC(=O)Oc1co[c]n1 + O=[N+][O-]", "bond_dissociation_enthalpy_kj_per_mol": 287.2}